**Heats of reaction (computed, gas phase, 298.15 K, from a machine-learned potential, ±0.9 kcal/mol)**

reaction	type	heat of reaction (kcal/mol)
NC(=O)N1CCC(F)CC1=O + O -> N + O=C(O)N1CCC(F)CC1=O	hydrolysis of the C(=O)-N bond	1.8
NC(=O)N1CCC(F)CC1=O + ClCl -> NC(=O)N1CCC(F)(Cl)CC1=O + Cl	chlorination of a saturated carbon	-31.3
C[Si](C)(C)CC(=NO)c1ccc(N)cc1 + C -> C[Si](C)(C)CC=NO + Cc1ccc(N)cc1	exchange of groups with methane	9.1
C[Si](C)(C)CC(=NO)c1ccc(N)cc1 + ClCl -> C[Si](C)(C)C(Cl)C(=NO)c1ccc(N)cc1 + Cl	chlorination of a saturated carbon	-23.6
COC(=O)C1CCN(c2ccccc2)C(=O)C1 + ClCl -> COC(=O)C1CC(=O)N(c2ccccc2)CC1Cl + Cl	chlorination of a saturated carbon	-29.2
COC(=O)C1CCN(c2ccccc2)C(=O)C1 + O -> CO + O=C(O)C1CCN(c2ccccc2)C(=O)C1	hydrolysis of the C(=O)-O bond	5.2